**Reaction thermochemistry, calculated (isolated molecules, 298.15 K, ±0.6 kcal/mol)**

reaction: type | ΔH (kcal/mol) | ΔG (kcal/mol)
- COC(=O)C(N)CO + methane, C ⇌ CC(N)CO + methyl formate, COC=O: exchange of groups with methane | 8.4 | 6.7
- COC(=O)C(N)CO + chlorine, ClCl ⇌ COC(=O)C(N)(Cl)CO + hydrogen chloride, Cl: chlorination of a saturated carbon | -32.1 | -31.1
- COC(=O)C(N)CO ⇌ C=C(N)C(=O)OC + water, O: loss of water | 3.9 | -7.0
- COC(=O)C(N)CO + chlorine, ClCl ⇌ COC(=O)C(N)C(O)Cl + hydrogen chloride, Cl: chlorination of a saturated carbon | -33.8 | -32.6
- COC(=O)C(N)CO + water, O ⇌ methanol, CO + NC(CO)C(=O)O: hydrolysis of the C(=O)-O bond | 4.8 | 4.1
- COC(=O)C(N)CO + methane, C ⇌ methyl acetate, COC(C)=O + ethanolamine, NCCO: exchange of groups with methane | 4.6 | 2.0
- COC(=O)C(N)CO ⇌ COC(=O)C(N)C=O + hydrogen, [H][H]: loss of hydrogen from the alcohol | 20.6 | 11.6
- CSCCCC(N)=O + chlorine, ClCl ⇌ CSCC(Cl)CC(N)=O + hydrogen chloride, Cl: chlorination of a saturated carbon | -30.4 | -30.7
- CSCCCC(N)=O + water, O ⇌ CSCCCC(=O)O + ammonia, N: hydrolysis of the C(=O)-N bond | 1.1 | 1.1
- CSCCCC(N)=O + chlorine, ClCl ⇌ CSC(Cl)CCC(N)=O + hydrogen chloride, Cl: chlorination of a saturated carbon | -30.3 | -30.6
- CSCCCC(N)=O + hydrogen peroxide, OO ⇌ CS(=O)CCCC(N)=O + water, O: oxidation of the sulfur atom with hydrogen peroxide | -55.3 | -53.6
- CSCCCC(N)=O + methane, C ⇌ acetamide, CC(N)=O + CCCSC: exchange of groups with methane | 4.4 | -0.2
- CSCCCC(N)=O + methane, C ⇌ CCCCSC + formamide, NC=O: exchange of groups with methane | 10.2 | 6.5